# Electron affinities of radicals (calculated, isolated molecules, 298.15 K, ±2 kJ/mol)

radical: anion, electron affinity (kJ/mol)
CSc1ccc2c(c1)[N]C(C)=N2: CSc1ccc2nc(C)[n-]c2c1, 315